Calculated reaction enthalpies from bond strengths (isolated molecules, 298.15 K, bond dissociation enthalpies in kJ/mol, ±1.8 kJ/mol)

Cc1c[nH]cn1 + methane (C) → Cc1c[nH]c(C)n1 + hydrogen ([H][H])
Broken: C-H in Cc1c[nH]cn1 487, C-H in methane (C) 438
Formed: C-C in Cc1c[nH]c(C)n1 458, H-H in hydrogen ([H][H]) 435
ΔH = 925 - 893 = 32 kJ/mol